Geometry, calculated (gas phase, Å, at the energy minimum)

53
C18H31NO3
H 2.5544 1.4845 1.2635
H -0.0099 3.8622 2.5171
C 1.0808 3.7595 0.8142
C 1.3195 2.3580 2.7915
H -3.1737 -4.5496 -1.6312
H 1.5480 0.2333 -0.5467
H -0.1719 0.4720 1.9482
H -0.2792 1.6243 -1.5735
N 0.4229 3.1419 1.9555
C 0.0372 1.7546 -0.5335
H -0.0456 -6.1463 -1.7452
H -0.8579 2.0126 0.0385
H 0.3125 6.1618 -1.4400
O -2.8738 -3.5720 0.1011
C -1.7791 -3.1423 0.4113
H 1.0717 3.8263 -2.5403
H -1.4730 -1.6701 1.9207
H 1.9277 5.5879 -1.0264
H 1.0189 -0.7854 1.6433
H 1.1196 -4.1249 -1.0280
H 2.1450 3.9214 1.0402
C 0.1697 -4.3378 -0.5356
H 2.4791 0.5825 2.7523
H -1.4003 -5.8275 -0.6772
C 0.5768 3.9874 -1.5831
C 0.8630 5.3518 -0.9643
C -0.6477 -3.0406 -0.6137
C 0.9990 2.9454 -0.5216
C -0.3593 -0.6800 -0.5656
H -1.3405 -0.5795 -0.0799
H -0.5132 -0.5648 -1.6419
C 0.5803 0.4035 -0.0596
O 0.2027 -1.9567 -0.2964
H 0.8040 5.8977 1.1728
C 1.8703 1.1518 2.0482
C 0.4683 5.1202 0.4864
H -2.0543 -2.4713 -2.2209
H -0.4608 -3.0819 2.1076
C 0.7788 0.2595 1.4489
H -1.0364 -4.7713 -3.3940
O -2.7914 -4.8726 -2.4566
H -0.6209 5.0442 0.5620
C -1.4185 -4.5475 -2.4001
H -0.3560 -2.6720 -2.6818
H 2.1623 2.9584 3.1656
H -2.2095 -3.1802 2.4917
C -1.1585 -3.0665 -2.0560
H 1.9995 2.5807 -0.7673
C -1.4610 -2.7561 1.8296
H 0.3874 -4.6450 0.4870
C -0.6581 -5.3542 -1.3196
H 0.7503 2.0137 3.6574
H -0.4993 3.8988 -1.7551
SMILES: CC(=O)[C@@]1(OC[C@@H]2CCCN[C@@H]3CCC[C@@H]3C2)CC[C@@H](O)C1

53
C18H31NO3
C 2.1256 -3.4380 -1.7750
C 0.4092 0.6888 -1.3865
H 3.1138 -2.1363 0.2842
C 3.0165 0.7730 -1.4325
H 4.4643 -1.4762 -2.3491
H 3.7456 -3.4988 -3.2367
C -2.2149 0.3493 3.0163
H -0.4221 1.4711 3.3842
C -1.1957 -0.2967 0.2770
C 1.8462 -1.9793 -1.4146
C 0.5416 -1.7759 -0.6657
C 1.6907 1.5171 -1.2998
H -5.2377 1.8202 -0.1792
H 1.6606 2.2851 -2.0781
H 4.1553 -0.0196 0.0649
C -4.2160 1.8419 0.1983
H -1.8556 3.1201 1.6504
C -2.5444 1.0767 1.7119
H 1.6936 2.0386 -0.3396
H -2.8990 2.7886 3.0398
H 3.8164 1.5153 -1.4165
C 0.2256 -0.3354 -0.2515
C 4.2267 -2.1907 -1.5585
H -1.3364 -1.0697 1.0438
H -4.8212 3.1525 1.7925
H 3.0758 0.2883 -2.4136
O -3.0689 -0.2328 3.6483
O -1.4397 0.9922 0.8186
H 4.1023 -4.3733 -1.7646
H -4.4205 4.5253 0.0066
C -3.9527 3.0152 1.1404
H 5.1441 -2.3701 -0.9983
H -4.5956 0.5075 1.8639
C -3.8619 0.6431 1.0686
C 3.6205 -3.4788 -2.1552
H -3.7858 -0.2999 0.5324
O -3.6453 4.2409 0.4946
H 0.3472 0.1862 -2.3570
H -0.7386 0.1327 4.5329
C 3.1230 -1.5944 -0.6693
C -2.7427 2.5830 1.9813
H 1.8177 -1.4081 -2.3479
H 1.9414 -4.0582 -0.8940
H -3.5292 1.9154 -0.6468
N 3.2453 -0.1784 -0.3424
H -0.1469 -0.1809 2.8856
H 1.4754 -3.8035 -2.5690
H 0.8877 -0.0547 0.5687
H -0.2741 -2.1440 -1.2997
H -1.9013 -0.5072 -0.5358
H 0.5488 -2.4113 0.2267
H -0.4243 1.3921 -1.3515
C -0.7904 0.4521 3.4966
SMILES: CC(=O)[C@@]1(OC[C@@H]2CCCN[C@@H]3CCC[C@H]3C2)CC[C@H](O)C1

53
C18H31NO3
H -1.0044 -0.0376 -1.0207
H -1.9222 2.1049 -2.3937
H 0.5840 -0.9178 3.5974
H 1.1980 -1.4834 1.3910
C 0.4187 -1.1511 0.6985
H -0.0035 -0.6499 -2.3226
H -1.9569 -3.2295 4.4835
H -0.9141 4.1366 -3.1216
H 1.4339 0.5672 0.0089
C 2.7864 -0.7512 -2.3334
C -2.9025 -1.6622 0.6150
O -2.4702 -3.0059 2.5260
N 2.6279 1.7137 -1.9924
H 4.3440 0.5901 -1.7156
C 1.0858 3.2656 -3.2025
H -1.1406 1.2032 -3.6823
C 3.4842 0.5997 -2.3889
H 3.0130 -1.1764 -0.2400
O -0.5213 -0.3342 1.3809
H 3.8720 0.7260 -3.4111
C -1.9773 0.0771 3.2332
C -0.2820 -1.5774 3.5182
H -3.1781 -1.1900 4.5189
H 0.1414 2.1251 -1.0839
H -3.8198 -2.2393 0.5491
H 1.2879 3.9338 -2.3616
H 1.8803 -2.2097 -1.0851
H 1.7080 3.5859 -4.0379
C 0.1303 1.4777 -1.9695
C -0.0158 0.0461 -1.4769
H -0.5880 3.2778 -4.6105
H -0.4607 -1.1959 5.6466
C 2.2120 -1.1700 -0.9847
H -2.4021 0.1279 5.3779
H 3.1571 2.5713 -2.0650
H -0.0712 -2.0505 0.2980
C -1.1931 -0.9806 2.4434
H 1.4325 1.2038 -3.6555
H -1.3040 0.9285 3.3446
C -2.2026 -1.9955 1.9047
O -1.5110 -2.8403 5.2457
H 3.5201 -1.5007 -2.6386
C -0.9735 1.9567 -2.9084
H 2.0024 -0.7856 -3.0914
C -2.2681 -0.5929 4.5740
C 1.0392 -0.3494 -0.4302
H -3.1025 -0.5957 0.5393
H -2.8689 0.4254 2.7124
H -2.2561 -1.9258 -0.2224
H 0.0659 -2.5845 3.2977
C -1.0869 -1.5579 4.8339
C 1.3931 1.8381 -2.7575
C -0.4208 3.2586 -3.5349
SMILES: CC(=O)[C@@]1(OC[C@H]2CCCN[C@@H]3CCC[C@H]3C2)CC[C@@H](O)C1